## Calculated conformers (gas phase, atoms numbered as in the SMILES, hydrogens last, from a machine-learned potential, ±0.4 kJ/mol)

### CN(C)[C@@H]1CCC(=O)[C@H](F)C1

conformer: shape; energy above the lowest (kJ/mol)
- 1: C1-N2-C4-C5 72°; 0.00
- 2: C1-N2-C4-C5 178°; 1.96
- 3: C1-N2-C4-C5 173°; 6.12
- 4: C1-N2-C4-C5 -77°; 11.62
- 5: C1-N2-C4-C5 -178°; 12.20

### CN(C)[C@@H]1CCC(=O)[C@H](N(C)C)C1

conformer: shape | energy above the lowest (kJ/mol)
- 1: C1-N2-C4-C5 -161°; C7-C9-N10-C11 -63° | 0.00
- 2: C1-N2-C4-C5 -61°; C7-C9-N10-C11 -63° | 1.23
- 3: C1-N2-C4-C5 73°; C7-C9-N10-C11 161° | 4.73
- 4: C1-N2-C4-C5 -161°; C7-C9-N10-C11 -171° | 5.36
- 5: C1-N2-C4-C5 -71°; C7-C9-N10-C11 -171° | 5.40

### CN(C)[C@@H]1CCC(=O)[C@@H](S)C1

- 1: C1-N2-C4-C5 51°; C7-C9-S10-H24 -60° | 0.00
- 2: C1-N2-C4-C5 71°; C7-C9-S10-H24 70° | 5.15
- 3: C1-N2-C4-C5 -179°; C7-C9-S10-H24 75° | 5.83
- 4: C1-N2-C4-C5 -161°; C7-C9-S10-H24 -170° | 7.92
- 5: C1-N2-C4-C5 -54°; C7-C9-S10-H24 -171° | 10.13